Computed conformers (isolated molecules, atoms numbered as in the SMILES, hydrogens last, from a machine-learned potential, ±0.1 kcal/mol)

**C=C[C@H](S/C=C\CC(=O)O)[Si](C)(C)C**

| conformer | shape | ΔE (kcal/mol) |
| --- | --- | --- |
| 1 | C1-C2-C3-S4 17°; C2-C3-S4-C5 69°; C3-S4-C5-C6 154°; C5-C6-C7-C8 -150°; C6-C7-C8-O9 -8° | 0.00 |
| 2 | C1-C2-C3-S4 17°; C2-C3-S4-C5 70°; C3-S4-C5-C6 156°; C5-C6-C7-C8 -152°; C6-C7-C8-O9 -5° | 0.02 |
| 3 | C1-C2-C3-S4 -127°; C2-C3-S4-C5 59°; C3-S4-C5-C6 -158°; C5-C6-C7-C8 -97°; C6-C7-C8-O9 112° | 0.59 |
| 4 | C1-C2-C3-S4 -127°; C2-C3-S4-C5 58°; C3-S4-C5-C6 -108°; C5-C6-C7-C8 114°; C6-C7-C8-O9 -117° | 0.89 |
| 5 | C1-C2-C3-S4 14°; C2-C3-S4-C5 66°; C3-S4-C5-C6 -164°; C5-C6-C7-C8 -121°; C6-C7-C8-O9 -4° | 0.92 |

**C=C[C@H](S/C=C/CC(C)=O)B(O)O**

| conformer | shape | ΔE (kcal/mol) |
| --- | --- | --- |
| 1 | C1-C2-C3-S4 -112°; C2-C3-S4-C5 68°; C3-S4-C5-C6 -138°; C5-C6-C7-C8 -114°; C6-C7-C8-C9 82° | 0.00 |
| 2 | C1-C2-C3-S4 -113°; C2-C3-S4-C5 68°; C3-S4-C5-C6 145°; C5-C6-C7-C8 117°; C6-C7-C8-C9 -87° | 0.22 |
| 3 | C1-C2-C3-S4 -128°; C2-C3-S4-C5 68°; C3-S4-C5-C6 -135°; C5-C6-C7-C8 -113°; C6-C7-C8-C9 81° | 0.65 |

**C=C[C@H](S/C=C/CC(C)=O)C(=C)C**

| conformer | shape | ΔE (kcal/mol) |
| --- | --- | --- |
| 1 | C1-C2-C3-S4 -116°; C2-C3-S4-C5 66°; C3-S4-C5-C6 -139°; C5-C6-C7-C8 -113°; C6-C7-C8-C9 79° | 0.00 |
| 2 | C1-C2-C3-S4 -119°; C2-C3-S4-C5 57°; C3-S4-C5-C6 -140°; C5-C6-C7-C8 -112°; C6-C7-C8-C9 80° | 0.08 |
| 3 | C1-C2-C3-S4 -118°; C2-C3-S4-C5 179°; C3-S4-C5-C6 -144°; C5-C6-C7-C8 -133°; C6-C7-C8-C9 169° | 0.09 |
| 4 | C1-C2-C3-S4 141°; C2-C3-S4-C5 175°; C3-S4-C5-C6 -145°; C5-C6-C7-C8 -131°; C6-C7-C8-C9 170° | 0.50 |
| 5 | C1-C2-C3-S4 -116°; C2-C3-S4-C5 178°; C3-S4-C5-C6 -85°; C5-C6-C7-C8 -112°; C6-C7-C8-C9 -177° | 0.69 |